# Computed acidities (gas phase, 298.15 K, from a machine-learned potential, ±0.02 eV)

## CCCC(C)CC(C)=O

ion formed: atom; deprotonation enthalpy (eV)
CCCC(C)[CH-]C(C)=O: C; 15.747
[CH2-]C(=O)CC(C)CCC: C; 15.876

## CCCC(C)CC(N)=O

CCCC(C)CC([NH-])=O: N; 15.605
CCCC(C)[CH-]C(N)=O: C; 16.110